Calculated reaction enthalpies from bond strengths (isolated molecules, 298.15 K, bond dissociation enthalpies in kJ/mol, ±1.9 kJ/mol)

C=C=COC(C)=O + chloromethane, CCl -> methane, C + CC(=O)OC=C=CCl
Broken: H-C in C=C=COC(C)=O 367.9, C-Cl in chloromethane, CCl 349.7
Formed: H-C in methane, C 438.0, C-Cl in CC(=O)OC=C=CCl 290.0
ΔH = 717.6 - 728.0 = -10.4 kJ/mol

C=C=CS(C)=O + hydrogen chloride, Cl -> C=C=CS(=O)CCl + hydrogen, [H][H]
Broken: C-H in C=C=CS(C)=O 425.8, Cl-H in hydrogen chloride, Cl 431.1
Formed: C-Cl in C=C=CS(=O)CCl 341.5, H-H in hydrogen, [H][H] 435.4
ΔH = 856.9 - 776.9 = 80.0 kJ/mol